## Isomers, computed (isolated molecules, 298.15 K)

### C11H17NO9S (±1.3 kJ/mol)

isomer                                                            enthalpy above the lowest of these (kJ/mol)
COC(=O)[C@@H]1CC[C@@H](C=O)[C@@H](CO)[C@](C(=O)O)(S(N)(=O)=O)O1   10
COC(=O)[C@@H]1CC[C@@H](C=O)[C@H](CO)[C@](C(=O)O)(S(N)(=O)=O)O1    4
COC(=O)[C@@H]1CC[C@@H](C=O)[C@@H](CO)[C@@](C(=O)O)(S(N)(=O)=O)O1  1
COC(=O)[C@@H]1CC[C@@H](C=O)[C@H](CO)[C@@](C(=O)O)(S(N)(=O)=O)O1   0

### C14H18O3 (±1.1 kJ/mol)

isomer                           enthalpy above the lowest of these (kJ/mol)
COc1ccc(CC(=O)/C=C(/O)C(C)C)cc1  44
COc1ccc(CC(=O)/C=C(\O)C(C)C)cc1  0

### C8H15FO (±0.8 kJ/mol)

isomer                    enthalpy above the lowest of these (kJ/mol)
COC[C@@H]1CC[C@H](CF)C1   0
COC[C@@H]1CC[C@@H](CF)C1  0

### C10H15N5OS (±3 kJ/mol)

isomer                                     enthalpy above the lowest of these (kJ/mol)
CN1CCCN[C@@H]1C[C@@H](O)C#Cc1nnns1         374
O=C([C@@H]1CCS[C@@H]2CCNC[C@H]21)n1ncnn1   138
O=C(Cc1nnsn1)[C@@]12CCCN[C@@H]1CCN2        116
Nc1nnsc1NC(=O)N[C@@H]1CC[C@@H]2CC[C@@H]21  94
O=C(N[C@@H]1CCC[C@@H]2CCS[C@@H]21)n1ncnn1  65
O=C(Nc1cnsn1)[C@@H]1CC[C@H]2CCN[C@H]2N1    0